## Bond dissociation enthalpy by substituent (computed, gas phase, 298.15 K, from a machine-learned potential, ±0.6 kcal/mol)

substituent	molecule	product	bond dissociation enthalpy (kcal/mol)
acetyl	CC(=O)c1cccc(NCN(C)C)c1	CC(=O)c1cccc([N]CN(C)C)c1 + [H]	89.8
dimethylamino	CN(C)CNc1cccc(N(C)C)c1	CN(C)C[N]c1cccc(N(C)C)c1 + [H]	88.5
nitro	CN(C)CNc1cccc([N+](=O)[O-])c1	CN(C)C[N]c1cccc([N+](=O)[O-])c1 + [H]	91.0
amino	CN(C)CNc1cccc(N)c1	CN(C)C[N]c1cccc(N)c1 + [H]	88.8
fluoro	CN(C)CNc1cccc(F)c1	CN(C)C[N]c1cccc(F)c1 + [H]	89.3
acetoxy	CC(=O)Oc1cccc(NCN(C)C)c1	CC(=O)Oc1cccc([N]CN(C)C)c1 + [H]	89.8
methoxycarbonyl	COC(=O)c1cccc(NCN(C)C)c1	COC(=O)c1cccc([N]CN(C)C)c1 + [H]	89.8
isopropyl	CC(C)c1cccc(NCN(C)C)c1	CC(C)c1cccc([N]CN(C)C)c1 + [H]	88.8
formyl	CN(C)CNc1cccc(C=O)c1	CN(C)C[N]c1cccc(C=O)c1 + [H]	90.1
methoxy	COc1cccc(NCN(C)C)c1	COc1cccc([N]CN(C)C)c1 + [H]	89.5
cyclopropyl	CN(C)CNc1cccc(C2CC2)c1	CN(C)C[N]c1cccc(C2CC2)c1 + [H]	89.0
carboxy	CN(C)CNc1cccc(C(=O)O)c1	CN(C)C[N]c1cccc(C(=O)O)c1 + [H]	90.1
chloro	CN(C)CNc1cccc(Cl)c1	CN(C)C[N]c1cccc(Cl)c1 + [H]	89.4
ethyl	CCc1cccc(NCN(C)C)c1	CCc1cccc([N]CN(C)C)c1 + [H]	88.6
hydroxy	CN(C)CNc1cccc(O)c1	CN(C)C[N]c1cccc(O)c1 + [H]	89.1
aminomethyl	CN(C)CNc1cccc(CN)c1	CN(C)C[N]c1cccc(CN)c1 + [H]	88.4
acetamido	CC(=O)Nc1cccc(NCN(C)C)c1	CC(=O)Nc1cccc([N]CN(C)C)c1 + [H]	89.0
tert-butyl	CN(C)CNc1cccc(C(C)(C)C)c1	CN(C)C[N]c1cccc(C(C)(C)C)c1 + [H]	88.5
methylthio	CSc1cccc(NCN(C)C)c1	CSc1cccc([N]CN(C)C)c1 + [H]	88.5
H	CN(C)CNc1ccccc1	CN(C)C[N]c1ccccc1 + [H]	88.3